Calculated proton affinities of CP(C)Sc1nnno1 (isolated molecules, 298.15 K, ±2 kJ/mol)

ion formed	atom	proton affinity (kJ/mol)
C[PH+](C)Sc1nnno1	P	867
CP(C)Sc1[nH+]nno1	N	855
CP(C)Sc1n[nH+]no1	N	798
CP(C)Sc1nn[nH+]o1	N	765
CP(C)[SH+]c1nnno1	S	732